Calculated enthalpies of isomers (isolated molecules, 298.15 K)

**C7H9NO5 (±2 kJ/mol)**

| isomer | ΔH relative to the lowest isomer listed (kJ/mol) |
| --- | --- |
| COC(=O)/C=N\C(=O)CCC(=O)O | 66.6 |
| COC(=O)CC(=O)/N=C\CC(=O)O | 59.0 |
| C=CCCC(=O)OC(=O)C[N+](=O)[O-] | 383.6 |
| C=C(C)CC(=O)OC(=O)C[N+](=O)[O-] | 371.2 |
| CC(=O)CC(=O)OC(=O)CC(N)=O | 0.0 |

**C10H16O2 (±2 kJ/mol)**

| isomer | ΔH relative to the lowest isomer listed (kJ/mol) |
| --- | --- |
| COC/C=C\[C@H]1C[C@@H]1CC(C)=O | 217.0 |
| CC[C@H]1C[C@@H](C(C)=O)CCC1=O | 0.0 |
| C=C[C@H](CC(=O)O)C[C@@H](C)C=C | 73.9 |
| O=CC[C@H](C[C@@H]1CO1)C1CCC1 | 241.2 |
| CCC(=O)/C=C\[C@H](O)C1CCC1 | 158.5 |
| C#CCC(CC(=C)C)(OC)OC | 306.8 |
| C=CO[C@H](/C=C/CC)CC(C)=O | 165.1 |
| C=C[C@H](C=O)O/C=C/C(C)(C)C | 195.9 |

**C11H17ClO2S (±1 kJ/mol)**

| isomer | ΔH relative to the lowest isomer listed (kJ/mol) |
| --- | --- |
| CO/C=C(/Cl)[C@]12CC[C@H]1C[C@H](OC)CS2 | 0.0 |
| CO/C=C(/Cl)[C@]12CC[C@@H]1C[C@@H](OC)CS2 | 56.6 |
| CO/C=C(/Cl)[C@]12CC[C@@H]1C[C@H](OC)CS2 | 53.4 |
| CO/C=C(/Cl)[C@]12CC[C@H]1C[C@@H](OC)CS2 | 7.1 |

**C7H6N2O3 (±2 kJ/mol)**

| isomer | ΔH relative to the lowest isomer listed (kJ/mol) |
| --- | --- |
| COC(=O)c1cnc(C=O)cn1 | 49.0 |
| O=C(O)c1cccnc1/C=N\O | 111.9 |
| COC(=O)c1cnc(C=O)nc1 | 36.5 |
| CC(=O)c1cnccc1[N+](=O)[O-] | 291.6 |
| CC(=O)Oc1nccc(C=O)n1 | 0.0 |